## Reaction enthalpies from bond strengths, calculated (isolated molecules, 298.15 K, bond dissociation enthalpies in kcal/mol, from a machine-learned potential, ±0.5 kcal/mol)

C#CCNCN(C)C + ammonia, N → C#CCNCN + dimethylamine, CNC; broken C-N in C#CCNCN(C)C 76.2, N-H in ammonia, N 107.2; formed C-N in C#CCNCN 82.2, N-H in dimethylamine, CNC 93.8; ΔH 183.4 - 176.0 = 7.4 kcal/mol

C#CCCC(=O)OO + hydrogen, [H][H] → peracetic acid, CC(=O)OO + propyne, C#CC; broken C-C in C#CCCC(=O)OO 74.6, H-H in hydrogen, [H][H] 104.1; formed C-H in peracetic acid, CC(=O)OO 99.0, C-H in propyne, C#CC 91.5; ΔH 178.7 - 190.5 = -11.8 kcal/mol